Calculated enthalpies of isomers (gas phase, 298.15 K)

C13H15N (±1 kJ/mol):

isomer	ΔH relative to the lowest isomer listed (kJ/mol)
NC/C=C/C=C/C=C/c1ccccc1	0.0
NC/C=C/C=C\C=C\c1ccccc1	6.0
NC/C=C/C=C/C=C\c1ccccc1	10.0
NC/C=C/C=C\C=C/c1ccccc1	16.6

C14H13N5OS (±4 kJ/mol):

isomer	ΔH relative to the lowest isomer listed (kJ/mol)
CC(=O)Nc1cccc(NCc2nc3ncccc3s2)n1	0.0
CC(=O)Nc1nnc(CSc2ccc3ncccc3c2)[nH]1	51.1
CSc1ccc(CNC(=O)c2cc3nc[nH]c3nn2)cc1	119.1
C[C@@H](CCC(=O)c1cnc2nnccc2c1)c1cnsn1	216.7

C7H8O (±1.5 kJ/mol):

isomer	ΔH relative to the lowest isomer listed (kJ/mol)
C=CC(=O)CC#CC	0.0
C#CCC(=O)C(=C)C	2.8
CC#C[C@@H]1CCC1=O	10.9
C#CCC#CCCO	130.9

C14H25N3O2 (±1.2 kJ/mol):

isomer	ΔH relative to the lowest isomer listed (kJ/mol)
C[C@@H](N)[C@@H]1C[C@H]2NCCCC[C@@]2(C#N)CCC1(O)O	0.0
C[C@@H](N)[C@@H]1C[C@@H]2NCCCC[C@@]2(C#N)CCC1(O)O	6.9
C[C@@H](N)[C@@H]1C[C@H]2NCCCC[C@]2(C#N)CCC1(O)O	11.2
C[C@@H](N)[C@H]1C[C@@H]2NCCCC[C@@]2(C#N)CCC1(O)O	12.2

C10H14O3 (±1 kJ/mol):

isomer	ΔH relative to the lowest isomer listed (kJ/mol)
C=C[C@@H](OC(=O)C[C@H]1CO1)C(=C)C	0.0
C=C[C@@H](OC(=O)C[C@@H]1CO1)C(=C)C	1.0

C16H16ClNO3 (±1.3 kJ/mol):

isomer	ΔH relative to the lowest isomer listed (kJ/mol)
NC(=O)[C@@H]1C[C@H]1C(=O)Cc1oc(C#CC2CCC2)cc1Cl	0.0
NC(=O)[C@@H]1C[C@@H]1C(=O)Cc1oc(C#CC2CCC2)cc1Cl	13.9

C6H3BrN6OS (±1 kJ/mol):

isomer	ΔH relative to the lowest isomer listed (kJ/mol)
O=C(/C=N/c1c[nH]nn1)c1nc(Br)ns1	0.0
O=C(/C=N\c1c[nH]nn1)c1nc(Br)ns1	14.5

C13H23N3O2S (±1.2 kJ/mol):

isomer	ΔH relative to the lowest isomer listed (kJ/mol)
COC1(SCN2CC[C@@H]3N[C@H](NC(C)=O)C[C@@H]32)CC1	0.0
COC1(SCN2CC[C@@H]3N[C@@H](NC(C)=O)C[C@@H]32)CC1	0.0
COC1(SCN2CC[C@@H]3N[C@@H](NC(C)=O)C[C@H]32)CC1	51.5
COC1(SCN2CC[C@@H]3N[C@H](NC(C)=O)C[C@H]32)CC1	55.1